# Calculated conformers (gas phase, atoms numbered as in the SMILES, hydrogens last, ±0.1 kcal/mol)

## NCCC(=O)/C=C/CC1CC1

conformer,shape,energy above the lowest (kcal/mol)
1,H12-N1-C2-C3 170°; N1-C2-C3-C4 67°; C2-C3-C4-O5 3°; C3-C4-C6-C7 1°; C6-C7-C8-C9 -119°,0.00
2,H12-N1-C2-C3 73°; N1-C2-C3-C4 -67°; C2-C3-C4-O5 -2°; C3-C4-C6-C7 -1°; C6-C7-C8-C9 -119°,0.29
3,H12-N1-C2-C3 72°; N1-C2-C3-C4 -67°; C2-C3-C4-O5 -2°; C3-C4-C6-C7 177°; C6-C7-C8-C9 118°,0.37
4,H12-N1-C2-C3 -171°; N1-C2-C3-C4 -67°; C2-C3-C4-O5 -2°; C3-C4-C6-C7 178°; C6-C7-C8-C9 115°,0.61
5,H12-N1-C2-C3 -61°; N1-C2-C3-C4 66°; C2-C3-C4-O5 3°; C3-C4-C6-C7 1°; C6-C7-C8-C9 3°,0.83

## NCCC(=O)/C=C\CC1CC1

conformer,shape,energy above the lowest (kcal/mol)
1,H12-N1-C2-C3 -171°; N1-C2-C3-C4 -67°; C2-C3-C4-O5 -2°; C3-C4-C6-C7 -168°; C6-C7-C8-C9 -107°,0.00
2,H12-N1-C2-C3 61°; N1-C2-C3-C4 -65°; C2-C3-C4-O5 -4°; C3-C4-C6-C7 175°; C6-C7-C8-C9 -172°,1.06
3,H12-N1-C2-C3 -170°; N1-C2-C3-C4 -67°; C2-C3-C4-O5 -4°; C3-C4-C6-C7 -169°; C6-C7-C8-C9 -98°,1.32
4,H12-N1-C2-C3 -67°; N1-C2-C3-C4 -176°; C2-C3-C4-O5 3°; C3-C4-C6-C7 165°; C6-C7-C8-C9 108°,1.61

## NCCC(=O)/C=C/CCc1ccccc1

conformer,shape,energy above the lowest (kcal/mol)
1,H16-N1-C2-C3 170°; N1-C2-C3-C4 67°; C2-C3-C4-O5 3°; C3-C4-C6-C7 -1°; C6-C7-C8-C9 118°,0.00
2,H16-N1-C2-C3 -73°; N1-C2-C3-C4 67°; C2-C3-C4-O5 1°; C3-C4-C6-C7 178°; C6-C7-C8-C9 109°,0.19
3,H16-N1-C2-C3 73°; N1-C2-C3-C4 -68°; C2-C3-C4-O5 -1°; C3-C4-C6-C7 -2°; C6-C7-C8-C9 0°,0.57
4,H16-N1-C2-C3 73°; N1-C2-C3-C4 -67°; C2-C3-C4-O5 -3°; C3-C4-C6-C7 180°; C6-C7-C8-C9 117°,0.69
5,H16-N1-C2-C3 -75°; N1-C2-C3-C4 68°; C2-C3-C4-O5 95°; C3-C4-C6-C7 171°; C6-C7-C8-C9 111°,0.94